# Proton affinities of CC(=O)NCN=C=N, computed (isolated molecules, 298.15 K, ±0.5 kcal/mol)

ion formed,atom,proton affinity (kcal/mol)
CC(=[OH+])NCN=C=N,O,214.5
CC(=O)NCN=C=[NH2+],N,210.8
CC(=O)NC[NH+]=C=N,N,209.7